Relaxed molecules: calculated positions (Å); atoms in the order of the SMILES, hydrogens last

O=C(OO)[C@@H]1C[C@H](S)CO1:

atom  x (Å)   y (Å)   z (Å)
O1    1.531   0.622   1.377
C2    0.891   -0.399  1.403
O3    1.282   -1.487  2.082
O4    2.557   -1.259  2.706
C5    -0.408  -0.658  0.671
C6    -0.143  -0.771  -0.848
C7    -1.087  0.283   -1.435
S8    -0.581  1.003   -3.008
C9    -1.210  1.271   -0.287
O10   -1.282  0.439   0.866
H11   2.704   -0.322  2.460
H12   -0.882  -1.545  1.085
H13   0.888   -0.512  -1.081
H14   -0.341  -1.770  -1.225
H15   -2.064  -0.158  -1.631
H16   0.594   1.474   -2.573
H17   -2.113  1.872   -0.322
H18   -0.332  1.921   -0.239

NC[C@@](N)(O)C1CC1:

atom  x (Å)   y (Å)   z (Å)
N1    -0.915  1.399   -1.469
C2    -1.306  0.044   -1.081
C3    -0.139  -0.634  -0.364
N4    -0.450  -2.031  -0.219
O5    1.029   -0.460  -1.156
C6    0.057   -0.054  1.023
C7    1.381   -0.230  1.708
C8    0.949   1.133   1.244
H9    -1.559  1.779   -2.147
H10   -0.925  2.013   -0.665
H11   -1.515  -0.521  -1.990
H12   -2.189  -0.006  -0.440
H13   0.255   -2.473  0.357
H14   -0.418  -2.477  -1.128
H15   0.905   0.391   -1.600
H16   -0.822  -0.127  1.649
H17   1.379   -0.434  2.768
H18   2.163   -0.703  1.134
H19   1.468   1.536   0.388
H20   0.651   1.855   1.990